## Calculated electron affinities of radicals (isolated molecules, 298.15 K, ±3 kJ/mol)

radical	anion	electron affinity (kJ/mol)
[CH2]C(=O)Nc1ccc2nc(S(C)(=O)=O)[nH]c2c1	[CH2-]C(=O)Nc1ccc2nc(S(C)(=O)=O)[nH]c2c1	217
CC(=O)[N]c1ccc2nc(S(C)(=O)=O)[nH]c2c1	CC(=O)[N-]c1ccc2nc(S(C)(=O)=O)[nH]c2c1	294
[CH2]S(=O)(=O)c1nc2ccc(NC(C)=O)cc2[nH]1	[CH2-]S(=O)(=O)c1nc2ccc(NC(C)=O)cc2[nH]1	265
CC(=O)Nc1ccc2c(c1)[N]C(S(C)(=O)=O)=N2	CC(=O)Nc1ccc2nc(S(C)(=O)=O)[n-]c2c1	375
[CH2]S(=O)(=O)c1c[nH]c2cc(SC)ccc12	[CH2-]S(=O)(=O)c1c[nH]c2cc(SC)ccc12	223
CSc1ccc2c(c1)[N]C=C2S(C)(=O)=O	CSc1ccc2c(S(C)(=O)=O)c[n-]c2c1	327
CC(C)(C)C1=C(C(F)(F)F)[N]N=C1C(=O)Oc1nnco1	CC(C)(C)c1c(C(=O)Oc2nnco2)n[n-]c1C(F)(F)F	432